# Proton affinity by substituent (computed, isolated molecules, 298.15 K, ±2 kJ/mol)

substituent: molecule, product, proton affinity (kJ/mol)
trifluoromethoxy: FC(F)(F)OC1C=CCOO1, FC(F)(F)OC1C=CC[OH+]O1, 730.0
bromo: BrC1C=CCOO1, BrC1C=CC[OH+]O1, 740.1
hydroxy: OC1C=CCOO1, OC1C=CC[OH+]O1, 762.8
4-chlorophenyl: Clc1ccc(C2C=CCOO2)cc1, Clc1ccc(C2C=CC[OH+]O2)cc1, 776.4
dihydroxyboryl: OB(O)C1C=CCOO1, OB(O)C1C=CC[OH+]O1, 796.0